Computed isomers (isolated molecules, 298.15 K)

**C15H16O2 (±0.012 eV)**

isomer	enthalpy above the lowest of these (eV)
C#CCC(=C)CO/C=C\c1ccc(OC)cc1	0.000
C#CCC(=C)CO/C=C/c1ccc(OC)cc1	0.000

**C13H21N5O2 (±0.04 eV)**

isomer	enthalpy above the lowest of these (eV)
CCN(C(C)=O)[C@H]1CCCC[C@@H]1NC(=O)c1nc[nH]n1	0.000
CO[C@H]1CNC[C@H]2CCCC[C@@]21C(=O)Nc1ncn[nH]1	0.771
C[C@H](NCc1cncnc1)[C@@H]1C[C@@H](C(=O)O)CCNN1	1.877
CC(C)[C@H]1CC[C@@]1(CO)C(=O)Nc1cc(NN)cnn1	2.839
CC(C)(C)CC(C)(C)[C@H](Oc1ccon1)n1ncnn1	3.908

**C10H12O2 (±0.02 eV)**

isomer	enthalpy above the lowest of these (eV)
CCCOc1cccc(C=O)c1	0.000
C=CCOc1cccc(CO)c1	0.805
C=Cc1cccc(OCOC)c1	0.833

**C10H10N2O (±0.02 eV)**

isomer	enthalpy above the lowest of these (eV)
CC(=O)c1ccc2nc(C)[nH]c2c1	0.000
N#CCCc1cccc(C(N)=O)c1	0.160
N#Cc1ccc(CCC(N)=O)cc1	0.184
Nc1ccc2ccc(CO)nc2c1	0.361
Nc1cc2c(CO)cccc2cn1	0.419
CC(=O)c1ccc2c(N)c[nH]c2c1	0.510
Nc1nc(Cc2ccccc2)co1	0.784
Oc1ccc2nc(C3CC3)[nH]c2c1	1.107
CC(=O)/C=C/C=N/c1ccncc1	1.860
Nc1cc(Cc2ccccc2)no1	1.880
N#CC[C@H]1O[C@@H]1c1ccc(N)cc1	1.917
N#Cc1ccc([C@H]2N[C@@H]2CO)cc1	2.075